Enthalpies of homolysis (calculated, gas phase, 298.15 K, ±0.5 kcal/mol):

N#CCNC(=O)C(N)N

bond	radicals formed	enthalpy of homolysis (kcal/mol)
C-C	[C]#N + [CH2]NC(=O)C(N)N	109.8
C-N	[CH2]C#N + [NH]C(=O)C(N)N	88.9
C-N	N#CC[NH] + NC(N)[C]=O	100.0
C-C	N#CCN[C]=O + N[CH]N	85.3
C-N	N#CCNC(=O)[CH]N + amino radical ([NH2])	77.7
C-H	N#C[CH]NC(=O)C(N)N + hydrogen atom ([H])	84.3
N-H	N#CC[N]C(=O)C(N)N + hydrogen atom ([H])	112.2
C-H	N#CCNC(=O)[C](N)N + hydrogen atom ([H])	81.2
N-H	N#CCNC(=O)C([NH])N + hydrogen atom ([H])	101.1

N#CCNC(=O)C(N)S

bond	radicals formed	enthalpy of homolysis (kcal/mol)
C-C	[C]#N + [CH2]NC(=O)C(N)S	109.5
C-N	[CH2]C#N + [NH]C(=O)C(N)S	87.9
C-N	N#CC[NH] + NC(S)[C]=O	99.3
C-C	N#CCN[C]=O + N[CH]S	80.5
C-N	N#CCNC(=O)[CH]S + amino radical ([NH2])	74.1
C-S	N#CCNC(=O)[CH]N + sulfanyl radical ([SH])	61.8
C-H	N#C[CH]NC(=O)C(N)S + hydrogen atom ([H])	84.6
N-H	N#CC[N]C(=O)C(N)S + hydrogen atom ([H])	111.1
C-H	N#CCNC(=O)[C](N)S + hydrogen atom ([H])	79.3
N-H	N#CCNC(=O)C([NH])S + hydrogen atom ([H])	102.5
S-H	N#CCNC(=O)C(N)[S] + hydrogen atom ([H])	89.2

N#CCNC(=O)C(N)[N+](=O)[O-]

bond	radicals formed	enthalpy of homolysis (kcal/mol)
C-C	[C]#N + [CH2]NC(=O)C(N)[N+](=O)[O-]	109.0
C-N	[CH2]C#N + [NH]C(=O)C(N)[N+](=O)[O-]	87.2
C-N	N#CC[NH] + NC([C]=O)[N+](=O)[O-]	100.7
C-C	N#CCN[C]=O + N[CH][N+](=O)[O-]	71.7
C-N	N#CCNC(=O)[CH][N+](=O)[O-] + amino radical ([NH2])	87.7
C-H	N#C[CH]NC(=O)C(N)[N+](=O)[O-] + hydrogen atom ([H])	85.7
N-H	N#CC[N]C(=O)C(N)[N+](=O)[O-] + hydrogen atom ([H])	110.0
C-H	N#CCNC(=O)[C](N)[N+](=O)[O-] + hydrogen atom ([H])	75.6
N-H	N#CCNC(=O)C([NH])[N+](=O)[O-] + hydrogen atom ([H])	107.3
C-N	N#CCNC(=O)[CH]N + O=[N+][O-]	47.6

N#CCNC(=O)C(N)c1ccccc1

bond	radicals formed	enthalpy of homolysis (kcal/mol)
C-C	[C]#N + [CH2]NC(=O)C(N)c1ccccc1	110.3
C-N	[CH2]C#N + [NH]C(=O)C(N)c1ccccc1	87.4
C-N	N#CC[NH] + NC([C]=O)c1ccccc1	99.8
C-C	N#CCN[C]=O + N[CH]c1ccccc1	72.6
C-N	N#CCNC(=O)[CH]c1ccccc1 + amino radical ([NH2])	76.2
C-C	N#CCNC(=O)[CH]N + phenyl radical ([c]1ccccc1)	89.8
C-H	N#C[CH]NC(=O)C(N)c1ccccc1 + hydrogen atom ([H])	84.4
N-H	N#CC[N]C(=O)C(N)c1ccccc1 + hydrogen atom ([H])	110.6
C-H	N#CCNC(=O)[C](N)c1ccccc1 + hydrogen atom ([H])	76.8
N-H	N#CCNC(=O)C([NH])c1ccccc1 + hydrogen atom ([H])	101.2
C-H	N#CCNC(=O)C(N)c1[c]cccc1 + hydrogen atom ([H])	112.6
C-H	N#CCNC(=O)C(N)c1c[c]ccc1 + hydrogen atom ([H])	112.9
C-H	N#CCNC(=O)C(N)c1cc[c]cc1 + hydrogen atom ([H])	113.0

NC(=O)C(N)C(=O)NCC(=O)O

bond	radicals formed	enthalpy of homolysis (kcal/mol)
C-N	amino radical ([NH2]) + NC([C]=O)C(=O)NCC(=O)O	106.4
C-C	N[C]=O + N[CH]C(=O)NCC(=O)O	78.9
C-N	NC(=O)[CH]C(=O)NCC(=O)O + amino radical ([NH2])	83.2
C-C	N[CH]C(N)=O + O=[C]NCC(=O)O	76.1
C-N	NC(=O)C(N)[C]=O + [NH]CC(=O)O	104.0
C-N	[NH]C(=O)C(N)C(N)=O + [CH2]C(=O)O	93.5
C-C	[CH2]NC(=O)C(N)C(N)=O + O=[C]O	84.5
C-O	NC(=O)C(N)C(=O)NC[C]=O + hydroxyl radical ([OH])	109.5
N-H	[NH]C(=O)C(N)C(=O)NCC(=O)O + hydrogen atom ([H])	114.4
C-H	N[C](C(N)=O)C(=O)NCC(=O)O + hydrogen atom ([H])	79.7
N-H	[NH]C(C(N)=O)C(=O)NCC(=O)O + hydrogen atom ([H])	102.4
N-H	NC(=O)C(N)C(=O)[N]CC(=O)O + hydrogen atom ([H])	111.8
C-H	NC(=O)C(N)C(=O)N[CH]C(=O)O + hydrogen atom ([H])	84.1
O-H	NC(=O)C(N)C(=O)NCC([O])=O + hydrogen atom ([H])	110.6

NC(=O)C(N)C(=O)NCC(F)(F)F

bond	radicals formed	enthalpy of homolysis (kcal/mol)
C-N	amino radical ([NH2]) + NC([C]=O)C(=O)NCC(F)(F)F	106.6
C-C	N[C]=O + N[CH]C(=O)NCC(F)(F)F	79.8
C-N	NC(=O)[CH]C(=O)NCC(F)(F)F + amino radical ([NH2])	84.3
C-C	N[CH]C(N)=O + O=[C]NCC(F)(F)F	77.6
C-N	NC(=O)C(N)[C]=O + [NH]CC(F)(F)F	105.3
C-N	[NH]C(=O)C(N)C(N)=O + [CH2]C(F)(F)F	99.4
C-C	[CH2]NC(=O)C(N)C(N)=O + F[C](F)F	92.1
C-F	NC(=O)C(N)C(=O)NC[C](F)F + fluorine atom ([F])	127.9
N-H	[NH]C(=O)C(N)C(=O)NCC(F)(F)F + hydrogen atom ([H])	114.6
C-H	N[C](C(N)=O)C(=O)NCC(F)(F)F + hydrogen atom ([H])	79.4
N-H	[NH]C(C(N)=O)C(=O)NCC(F)(F)F + hydrogen atom ([H])	101.7
N-H	NC(=O)C(N)C(=O)[N]CC(F)(F)F + hydrogen atom ([H])	111.9
C-H	NC(=O)C(N)C(=O)N[CH]C(F)(F)F + hydrogen atom ([H])	94.8